Proton affinities (computed, isolated molecules, 298.15 K, ±0.02 eV)

**COC(=O)C1CCCC1C(N)=O**

ion formed: atom, proton affinity (eV)
COC(=O)C1CCCC1C(N)=[OH+]: O, 9.724

**COC(=O)C1CCCC1CN**

COC(=O)C1CCCC1C[NH3+]: N, 10.141

**COC(=O)C1CCCC1CO**

COC(=[OH+])C1CCCC1CO: O, 9.456

**COC(=O)C1CCCC1F**

COC(=[OH+])C1CCCC1F: O, 8.883
C[OH+]C(=O)C1CCCC1F: O, 8.102

**COC(=O)C1CCCC1NC(C)=O**

COC(=O)C1CCCC1NC(C)=[OH+]: O, 9.609

**COC(=O)C1CCCC1OC**

COC(=[OH+])C1CCCC1OC: O, 9.377
COC(=O)C1CCCC1[OH+]C: O, 9.183

**COC(=O)C1CCCC1OC(C)=O**

COC(=[OH+])C1CCCC1OC(C)=O: O, 9.430
COC(=O)C1CCCC1OC(C)=[OH+]: O, 9.241

**COC(=O)C1CCCC1OS(C)(=O)=O**

COC(=[OH+])C1CCCC1OS(C)(=O)=O: O, 9.287
C[OH+]C(=O)C1CCCC1OS(C)(=O)=O: O, 8.725

**COC(=O)C1CCCC1SC**

COC(=[OH+])C1CCCC1SC: O, 9.176
COC(=O)C1CCCC1[SH+]C: S, 9.134

**COC(=O)C1CCCC1[N+](=O)[O-]**

COC(=[OH+])C1CCCC1[N+](=O)[O-]: O, 8.901

**COC1CCCC1Br**

C[OH+]C1CCCC1Br: O, 8.584

**COC1CCCC1C#N**

COC1CCCC1C#[NH+]: N, 8.588
C[OH+]C1CCCC1C#N: O, 8.369